Conformers, calculated (isolated molecules, atoms numbered as in the SMILES, hydrogens last, from a machine-learned potential, ±0.4 kJ/mol):

CCO[C@@]1(Cl)CCCC[C@H](S(=O)(=O)c2ccccn2)[C@H]1S

conformer	shape	ΔE (kJ/mol)
1	C1-C2-O3-C4 177°; C2-O3-C4-Cl5 62°; C9-C10-S11-O12 -178°; C10-S11-C14-C15 104°; C10-C20-S21-H41 -55°	0.00
2	C1-C2-O3-C4 -169°; C2-O3-C4-Cl5 67°; C9-C10-S11-O12 -100°; C10-S11-C14-C15 133°; C10-C20-S21-H41 -164°	7.49
3	C1-C2-O3-C4 157°; C2-O3-C4-Cl5 -66°; C9-C10-S11-O12 61°; C10-S11-C14-C15 -95°; C10-C20-S21-H41 -172°	11.71
4	C1-C2-O3-C4 165°; C2-O3-C4-Cl5 -66°; C9-C10-S11-O12 45°; C10-S11-C14-C15 139°; C10-C20-S21-H41 -82°	15.91
5	C1-C2-O3-C4 -115°; C2-O3-C4-Cl5 -63°; C9-C10-S11-O12 58°; C10-S11-C14-C15 123°; C10-C20-S21-H41 -27°	17.30

C#C[C@@H](N(c1nnno1)[C@@H](Cl)/C=N\c1ccccc1F)S(N)(=O)=O

conformer	shape	ΔE (kJ/mol)
1	C2-C3-N4-C5 -138°; C3-N4-C5-N6 6°; C3-N4-C10-Cl11 108°; N4-C10-C12-N13 109°; C12-N13-C14-C15 -128°	0.00
2	C2-C3-N4-C5 -134°; C3-N4-C5-N6 2°; C3-N4-C10-Cl11 115°; N4-C10-C12-N13 127°; C12-N13-C14-C15 63°	0.12
3	C2-C3-N4-C5 -146°; C3-N4-C5-N6 9°; C3-N4-C10-Cl11 95°; N4-C10-C12-N13 72°; C12-N13-C14-C15 101°	1.64
4	C2-C3-N4-C5 57°; C3-N4-C5-N6 20°; C3-N4-C10-Cl11 69°; N4-C10-C12-N13 89°; C12-N13-C14-C15 105°; hydrogen bond N22-H···N6 2.10 Å	4.90

C#C[C@@H](N(c1nnno1)[C@H](Cl)/C=N/c1ccccc1F)S(N)(=O)=O

conformer	shape	ΔE (kJ/mol)
1	C2-C3-N4-C5 59°; C3-N4-C5-N6 7°; C3-N4-C10-Cl11 66°; N4-C10-C12-N13 90°; C12-N13-C14-C15 133°; hydrogen bond N22-H···N6 2.15 Å	0.00
2	C2-C3-N4-C5 57°; C3-N4-C5-N6 -172°; C3-N4-C10-Cl11 65°; N4-C10-C12-N13 6°; C12-N13-C14-C15 149°	6.05
3	C2-C3-N4-C5 -137°; C3-N4-C5-N6 -174°; C3-N4-C10-Cl11 -116°; N4-C10-C12-N13 -124°; C12-N13-C14-C15 128°	6.65
4	C2-C3-N4-C5 54°; C3-N4-C5-N6 -172°; C3-N4-C10-Cl11 62°; N4-C10-C12-N13 9°; C12-N13-C14-C15 137°	18.72
5	C2-C3-N4-C5 -143°; C3-N4-C5-N6 176°; C3-N4-C10-Cl11 58°; N4-C10-C12-N13 -19°; C12-N13-C14-C15 139°	24.79

C#C[C@@H](N(c1nnno1)[C@H](Cl)/C=N\c1ccccc1F)S(N)(=O)=O

conformer	shape	ΔE (kJ/mol)
1	C2-C3-N4-C5 60°; C3-N4-C5-N6 12°; C3-N4-C10-Cl11 57°; N4-C10-C12-N13 -82°; C12-N13-C14-C15 108°; hydrogen bond N22-H···N6 2.10 Å	0.00
2	C2-C3-N4-C5 34°; C3-N4-C5-N6 -156°; C3-N4-C10-Cl11 51°; N4-C10-C12-N13 -64°; C12-N13-C14-C15 118°	11.04
3	C2-C3-N4-C5 -130°; C3-N4-C5-N6 5°; C3-N4-C10-Cl11 92°; N4-C10-C12-N13 -119°; C12-N13-C14-C15 -124°	18.56
4	C2-C3-N4-C5 -139°; C3-N4-C5-N6 5°; C3-N4-C10-Cl11 -114°; N4-C10-C12-N13 -159°; C12-N13-C14-C15 81°	18.84
5	C2-C3-N4-C5 -137°; C3-N4-C5-N6 10°; C3-N4-C10-Cl11 89°; N4-C10-C12-N13 -103°; C12-N13-C14-C15 67°	20.12

CC(C)/C=C/C=C\C#N

conformer	shape	ΔE (kJ/mol)
1	C1-C2-C4-C5 -119°; C4-C5-C6-C7 180°	0.00
2	C1-C2-C4-C5 -3°; C4-C5-C6-C7 180°	0.64
3	C1-C2-C4-C5 119°; C4-C5-C6-C7 26°	14.02

CC(C)/C=C\C=C/C#N

conformer	shape	ΔE (kJ/mol)
1	C1-C2-C4-C5 119°; C4-C5-C6-C7 -180°	0.00
2	C1-C2-C4-C5 64°; C4-C5-C6-C7 -180°	13.48
3	C1-C2-C4-C5 -128°; C4-C5-C6-C7 54°	14.17
4	C1-C2-C4-C5 10°; C4-C5-C6-C7 66°	30.41